# Calculated tautomers (isolated molecules, 298.15 K, ±0.3 kcal/mol)

| tautomer A | tautomer B | ΔH (A to B) (kcal/mol) | ΔG (A to B) (kcal/mol) | B at equilibrium (%) |
| --- | --- | --- | --- | --- |
| N=CCCCO | NC=CCCO | 1.3 | 1.2 | 12 |